**Computed bonds broken and formed (gas phase, 298.15 K, bond dissociation enthalpies in kJ/mol, from a machine-learned potential, ±2 kJ/mol)**

C=Cc1cccc2cc(C(F)(F)F)[nH]c12 + OO → Oc1cccc2cc(C(F)(F)F)[nH]c12 + C=CO; broken C-C in C=Cc1cccc2cc(C(F)(F)F)[nH]c12 488.5, O-O in OO 209.5; formed C-O in Oc1cccc2cc(C(F)(F)F)[nH]c12 467.7, C-O in C=CO 458.8; ΔH 698.0 - 926.5 = -228.5 kJ/mol

O=Cc1ccccc1F + BrBr → Br + O=Cc1c(F)cccc1Br; broken H-C in O=Cc1ccccc1F 481.9, Br-Br in BrBr 192.5; formed H-Br in Br 364.7, C-Br in O=Cc1c(F)cccc1Br 329.4; ΔH 674.4 - 694.1 = -19.7 kJ/mol

CC=C=CC(N)=O + C → CC + C=C=CC(N)=O; broken C-C in CC=C=CC(N)=O 329.6, C-H in C 438.0; formed C-C in CC 376.5, C-H in C=C=CC(N)=O 371.9; ΔH 767.6 - 748.4 = 19.2 kJ/mol

O=C(CCl)Oc1ccccc1 + S → O=C(CCl)Oc1ccc(S)cc1 + [H][H]; broken C-H in O=C(CCl)Oc1ccccc1 474.8, S-H in S 380.5; formed C-S in O=C(CCl)Oc1ccc(S)cc1 367.6, H-H in [H][H] 435.4; ΔH 855.3 - 803.0 = 52.3 kJ/mol

C=CC(O)C=CC=O + O → C=CC(O)C=CC(=O)O + [H][H]; broken C-H in C=CC(O)C=CC=O 378.2, O-H in O 496.4; formed C-O in C=CC(O)C=CC(=O)O 455.6, H-H in [H][H] 435.4; ΔH 874.6 - 891.0 = -16.4 kJ/mol

C=CCC(N)C(=O)NCN(C)C + O → CN(C)CNC(=O)C(N)O + C=CC; broken C-C in C=CCC(N)C(=O)NCN(C)C 255.4, O-H in O 496.4; formed C-O in CN(C)CNC(=O)C(N)O 362.1, C-H in C=CC 365.6; ΔH 751.8 - 727.7 = 24.1 kJ/mol

C=CCC=Cc1cccc(NC(C)=O)c1 + [H][H] → C + C=CCC=Cc1cccc(NC=O)c1; broken C-C in C=CCC=Cc1cccc(NC(C)=O)c1 367.2, H-H in [H][H] 435.4; formed C-H in C 438.0, C-H in C=CCC=Cc1cccc(NC=O)c1 392.4; ΔH 802.6 - 830.4 = -27.8 kJ/mol